Calculated geometry and vibrations of O=C(Br)/C=C\[C@@H](O)S, C4H5BrO2S (gas phase, Å, at the energy minimum):

13
O=C(Br)/C=C\[C@@H](O)S
C -0.20 -0.64 0.45
Br 0.45 2.61 2.94
H 1.04 0.29 -1.02
C -0.19 0.27 1.43
H -0.59 -1.63 0.67
S -1.06 0.13 -2.02
H -1.89 -0.90 -1.77
C 0.28 -0.49 -0.95
O 0.66 2.16 0.23
H -0.56 0.03 2.42
O 0.76 -1.75 -1.34
C 0.33 1.63 1.24
H 0.96 -1.70 -2.28

Frequencies (harmonic, cm-1): 26, 54, 139, 174, 234, 260, 306, 360, 370, 376, 414, 541, 624, 694, 790, 821, 923, 990, 1004, 1065, 1096, 1218, 1280, 1313, 1370, 1438, 1668, 1811, 2694, 3097, 3171, 3230, 3824
Zero-point energy: 2.317 eV
Entropy at 298.15 K (vibrations below 60 cm^-1 counted as 60): 409.9 J/(mol K)
Rotational constants (GHz): 3.191, 0.429, 0.406